Computed geometry and vibrations (isolated molecules, Å, at the energy minimum)

**C[C@]1(CO)CCS[C@@H](C=O)[C@]1(F)S(=O)(=O)c1nc(C(=O)CCl)c[nH]1, C13H16ClFN2O5S2**

40
C[C@]1(CO)CCS[C@@H](C=O)[C@]1(F)S(=O)(=O)c1nc(C(=O)CCl)c[nH]1
H 0.789 -1.274 -3.157
O 0.814 -1.137 2.167
C -1.456 -2.538 -1.904
N 1.128 1.970 1.586
H 3.039 0.076 -0.106
H 0.335 0.842 -3.642
H -1.854 -0.241 0.538
C 1.418 1.276 0.512
C -0.195 -0.558 1.849
H -3.261 -2.333 -0.708
H -2.100 0.835 -2.412
C -1.068 -1.048 -2.036
C -0.241 -0.973 -3.352
C -0.225 -0.655 -0.780
C -0.962 -0.866 0.556
C -2.331 -0.200 -2.190
H -0.668 0.181 2.511
C 2.317 2.448 3.724
C 2.219 1.817 2.399
H -2.005 -2.790 -2.814
H -0.554 -3.152 -1.882
H 4.122 0.668 2.136
H -0.677 -1.710 -4.026
H -2.965 -0.229 -1.305
S 0.374 1.094 -0.881
S -1.424 -2.604 0.825
C 1.069 3.120 4.253
C 3.163 1.011 1.796
O -0.737 1.969 -0.723
O 3.346 2.425 4.363
O -0.303 0.248 -4.046
C -2.321 -2.882 -0.708
H -2.904 -0.598 -3.028
N 2.641 0.685 0.589
O 1.263 1.176 -2.008
H 0.565 3.694 3.482
H 1.326 3.728 5.112
H -2.557 -3.946 -0.706
F 0.948 -1.385 -0.779
Cl -0.066 1.854 4.794

Harmonic vibrations (cm^-1): 19, 26, 44, 50, 59, 78, 92, 105, 140, 145, 153, 159, 170, 202, 206, 219, 234, 242, 257, 264, 275, 282, 286, 308, 320, 327, 337, 369, 391, 423, 453, 469, 502, 526, 543, 554, 583, 588, 615, 618, 644, 644, 698, 713, 720, 735, 796, 807, 815, 857, 887, 892, 926, 937, 944, 970, 973, 996, 1001, 1017, 1040, 1048, 1097, 1107, 1119, 1122, 1144, 1166, 1172, 1190, 1199, 1213, 1239, 1250, 1256, 1290, 1303, 1326, 1346, 1351, 1380, 1385, 1392, 1412, 1422, 1435, 1457, 1460, 1470, 1472, 1482, 1500, 1505, 1506, 1512, 1577, 1754, 1760, 3004, 3035, 3048, 3054, 3063, 3086, 3094, 3100, 3108, 3115, 3127, 3176, 3189, 3290, 3640, 3802
Zero-point energy: 186.4 kcal/mol
Entropy at 298.15 K (vibrations below 60 cm^-1 counted as 60): 677.7 J/(mol K)
Rotational constants (GHz): 0.365, 0.140, 0.120

**C[C@]1(CO)CCS[C@@H](C=O)[C@@]1(F)S(=O)(=O)c1nc(C(=O)CCl)c[nH]1, C13H16ClFN2O5S2**

40
C[C@]1(CO)CCS[C@@H](C=O)[C@@]1(F)S(=O)(=O)c1nc(C(=O)CCl)c[nH]1
C 0.579 -3.308 -0.198
Cl 2.105 1.939 2.797
H 2.005 -1.463 1.192
N 0.346 2.076 -0.204
H 2.546 3.033 0.768
H -0.133 -2.235 2.242
H -1.920 -2.470 0.160
C -3.167 -1.021 -0.671
O 0.444 0.402 -2.825
H 1.460 -3.633 0.355
C 0.013 -1.199 1.934
H 2.692 4.138 2.184
C -1.822 -1.405 -0.069
O 0.248 4.779 2.143
C -1.540 3.100 0.506
H 1.580 -1.894 -2.452
O -2.023 0.325 -2.562
H 2.132 0.189 -1.919
H -2.266 3.718 1.000
C 1.905 -1.663 -1.436
N -1.864 2.184 -0.435
O -3.871 -0.164 -0.197
H 0.539 -3.861 -1.134
C -0.643 -1.326 -1.057
H 2.623 -2.428 -1.137
C -0.702 1.589 -0.820
S -0.709 0.293 -1.989
O 2.605 -0.446 -1.374
H -2.787 1.892 -0.722
S -1.576 -0.479 1.463
F -0.954 -2.176 -2.114
C -0.166 3.027 0.637
H -3.481 -1.617 -1.537
C 2.112 3.356 1.709
H 0.317 -0.630 2.812
C 0.680 3.820 1.542
C 0.708 -1.796 -0.458
C 1.052 -1.058 0.839
H 1.228 -0.005 0.635
H -0.293 -3.583 0.391

Harmonic vibrations (cm^-1): 29, 38, 47, 58, 78, 90, 119, 122, 137, 141, 165, 184, 189, 202, 216, 223, 240, 247, 261, 262, 273, 281, 298, 306, 321, 341, 354, 390, 400, 410, 432, 486, 504, 532, 545, 557, 584, 590, 610, 628, 629, 655, 658, 702, 709, 716, 786, 806, 824, 856, 866, 903, 936, 940, 954, 971, 974, 998, 1003, 1027, 1048, 1080, 1095, 1099, 1108, 1127, 1128, 1165, 1182, 1194, 1205, 1218, 1238, 1252, 1255, 1289, 1292, 1314, 1327, 1342, 1378, 1388, 1395, 1407, 1408, 1420, 1450, 1462, 1470, 1475, 1489, 1500, 1507, 1511, 1518, 1573, 1754, 1763, 3019, 3038, 3042, 3042, 3053, 3058, 3094, 3110, 3110, 3128, 3138, 3139, 3191, 3290, 3599, 3814
Zero-point energy: 186.6 kcal/mol
Entropy at 298.15 K (vibrations below 60 cm^-1 counted as 60): 665.6 J/(mol K)
Rotational constants (GHz): 0.295, 0.180, 0.159

**C[C@]1(CO)c2[nH]cnc2CCO[C@H]1Br, C9H13BrN2O2**

27
C[C@]1(CO)c2[nH]cnc2CCO[C@H]1Br
C 0.825 -0.088 -0.172
H -1.240 -1.936 -0.125
C -1.539 0.692 0.185
O -1.799 0.052 1.368
H 2.048 0.753 -1.669
C -0.809 -0.015 2.406
C -0.539 0.743 -2.142
N 2.000 0.210 -0.822
H -2.084 -1.310 -1.543
H -1.569 1.026 -2.380
H -0.397 0.983 2.563
H 0.084 2.509 -1.637
C -1.113 -1.380 -1.049
H -2.499 0.789 -0.316
C 3.014 -0.096 0.025
H -0.430 -1.928 -1.697
N 2.575 -0.588 1.161
H 4.047 0.065 -0.231
Br -1.047 2.613 0.508
H 0.901 -1.087 3.065
C 1.204 -0.587 1.046
H -1.386 -0.300 3.283
C 0.304 -1.014 2.156
O 0.335 1.845 -2.288
C -0.540 0.025 -0.776
H -0.218 0.025 -2.895
H -0.126 -2.002 1.974

Harmonic vibrations (cm^-1): 45, 104, 140, 169, 181, 209, 228, 238, 249, 266, 302, 345, 369, 383, 429, 475, 481, 500, 584, 621, 631, 693, 700, 716, 756, 827, 830, 896, 929, 951, 966, 1003, 1019, 1056, 1089, 1092, 1112, 1136, 1156, 1186, 1202, 1225, 1243, 1275, 1282, 1304, 1333, 1369, 1393, 1399, 1404, 1418, 1423, 1452, 1475, 1482, 1495, 1503, 1506, 1511, 1523, 1633, 3012, 3035, 3037, 3058, 3096, 3097, 3108, 3116, 3125, 3153, 3263, 3623, 3766
Zero-point energy: 139.2 kcal/mol
Entropy at 298.15 K (vibrations below 60 cm^-1 counted as 60): 465.0 J/(mol K)
Rotational constants (GHz): 0.693, 0.508, 0.431

**C[C@]1(COB(O)[C@H]2SCC[C@H](Cl)[C@H]2C(F)(F)F)CSCO1, C11H17BClF3O3S2**

38
C[C@]1(COB(O)[C@H]2SCC[C@H](Cl)[C@H]2C(F)(F)F)CSCO1
F -0.623 -0.339 4.375
S -3.220 -1.192 0.228
H -1.454 -3.351 1.123
F 0.580 0.598 2.862
H 2.638 2.942 -1.976
H 0.951 3.030 -0.126
B -1.540 1.024 0.100
C 2.419 0.692 -0.244
C -0.903 -2.639 0.507
H -1.936 -1.388 2.737
C 0.428 2.212 -0.620
F -1.386 1.352 3.298
O -2.211 1.425 -1.012
C -1.302 -0.727 2.142
H -0.238 2.615 -1.382
H -0.091 -3.182 0.020
H -3.022 0.918 -1.119
O 0.696 0.198 -1.812
H 2.988 1.420 -2.785
H 1.961 0.636 0.740
H -1.303 -1.355 -1.200
S 2.803 -0.985 -0.827
H 1.498 2.302 -3.172
C 2.187 2.033 -2.373
C 1.446 1.290 -1.273
H 3.331 1.281 -0.188
H -2.947 0.584 1.713
H 2.065 -0.639 -3.116
C -1.832 -2.051 -0.545
Cl 0.775 -2.463 2.577
C -2.212 0.014 1.140
C 1.564 -0.841 -2.168
C -0.271 -1.589 1.411
H 0.400 -0.955 0.836
C -0.665 0.226 3.164
O -0.302 1.504 0.366
H 0.988 -1.760 -2.242
H -2.259 -2.841 -1.160

Harmonic vibrations (cm^-1): 25, 40, 49, 57, 65, 65, 90, 110, 124, 157, 179, 199, 217, 231, 240, 248, 268, 280, 295, 316, 332, 336, 360, 386, 405, 418, 468, 479, 498, 515, 555, 565, 583, 619, 642, 682, 696, 705, 740, 765, 779, 783, 794, 811, 865, 888, 897, 915, 941, 948, 974, 1002, 1017, 1021, 1036, 1073, 1083, 1106, 1117, 1123, 1144, 1163, 1184, 1197, 1204, 1219, 1228, 1242, 1246, 1251, 1274, 1288, 1298, 1307, 1328, 1331, 1340, 1351, 1374, 1380, 1402, 1410, 1411, 1461, 1476, 1484, 1492, 1502, 1508, 1516, 1528, 3041, 3041, 3044, 3046, 3058, 3063, 3065, 3080, 3094, 3113, 3118, 3120, 3123, 3131, 3132, 3141, 3781
Zero-point energy: 182.9 kcal/mol
Entropy at 298.15 K (vibrations below 60 cm^-1 counted as 60): 632.0 J/(mol K)
Rotational constants (GHz): 0.313, 0.215, 0.197

**C[C@]1(COB(O)[C@H]2SCC[C@H](Cl)[C@@H]2C(F)(F)F)CSCO1, C11H17BClF3O3S2**

38
C[C@]1(COB(O)[C@H]2SCC[C@H](Cl)[C@@H]2C(F)(F)F)CSCO1
H -1.435 1.384 -2.228
H -3.576 2.448 -1.226
C 2.066 -1.588 -0.403
C 0.439 -3.593 -0.107
O 0.799 1.186 1.819
C 0.920 -2.436 -0.971
H 2.213 -0.752 -1.091
H -0.926 -2.438 1.110
B 0.580 0.131 1.002
H -2.517 0.188 -0.095
H 1.233 -4.323 0.031
H 0.172 1.912 1.709
H 0.091 -1.751 -1.123
H -0.982 4.923 1.266
C -0.071 -3.102 1.241
H -1.963 0.851 1.451
C 3.434 -2.277 -0.379
H -0.471 4.639 -0.422
H -3.682 2.368 0.548
C -1.668 2.137 -0.228
H -0.384 -3.943 1.857
S -2.883 4.514 -0.202
O -0.971 2.978 0.704
S 1.211 -2.261 2.194
Cl 1.302 -3.053 -2.614
H 2.584 -0.553 1.408
F 3.994 -2.277 -1.594
F 3.398 -3.544 0.038
H 0.071 1.917 -1.479
C -1.151 4.331 0.372
O -0.541 -0.025 0.222
H -0.377 -4.082 -0.640
C -0.987 2.142 -1.586
C -3.084 2.715 -0.294
F 4.289 -1.626 0.424
C -1.718 0.747 0.391
H -1.102 3.110 -2.071
C 1.692 -0.996 0.969

Harmonic vibrations (cm^-1): 14, 22, 34, 38, 58, 87, 94, 102, 116, 146, 161, 181, 190, 200, 246, 249, 261, 274, 279, 284, 324, 332, 347, 378, 396, 451, 456, 495, 532, 540, 558, 607, 615, 631, 665, 689, 702, 714, 737, 744, 763, 774, 791, 823, 849, 888, 894, 917, 946, 960, 972, 994, 1009, 1025, 1040, 1073, 1097, 1101, 1126, 1138, 1156, 1176, 1191, 1193, 1204, 1209, 1230, 1239, 1254, 1264, 1273, 1298, 1309, 1317, 1333, 1339, 1348, 1355, 1366, 1387, 1403, 1418, 1434, 1448, 1471, 1486, 1496, 1496, 1501, 1509, 1528, 3038, 3044, 3049, 3052, 3057, 3059, 3064, 3099, 3105, 3111, 3123, 3127, 3130, 3141, 3142, 3145, 3710
Zero-point energy: 182.9 kcal/mol
Entropy at 298.15 K (vibrations below 60 cm^-1 counted as 60): 638.7 J/(mol K)
Rotational constants (GHz): 0.459, 0.116, 0.112

**C[C@]1(COC(=O)[C@@H]2CC[C@H](Cl)C2)C[C@H](C(F)F)OCO1, C13H19ClF2O4**

39
C[C@]1(COC(=O)[C@@H]2CC[C@H](Cl)C2)C[C@H](C(F)F)OCO1
H 0.556 2.659 2.826
C 0.214 -2.043 0.545
C -0.408 1.841 0.417
O 0.360 -0.838 1.118
C -1.689 1.856 -0.399
H 1.898 -3.262 0.496
H 1.420 1.174 2.381
H 0.376 1.292 -0.105
C -0.821 -0.296 1.724
F -2.661 2.588 -2.413
H 2.136 -0.449 -0.238
C 0.476 1.577 2.745
C -1.506 2.586 -1.708
H -0.732 2.118 -2.317
H 0.272 1.166 3.733
H -1.682 -0.594 1.131
F -1.158 3.879 -1.498
H -0.939 -0.702 2.728
C -0.648 1.220 1.795
H 1.744 -4.023 -1.716
H -3.728 2.331 2.058
C -2.949 1.800 1.523
C 1.071 -3.189 -1.507
O -0.797 -2.693 0.621
H 0.050 -3.559 -1.502
H 2.841 -0.528 -2.532
Cl 0.023 -0.875 -2.487
H -3.278 0.782 1.281
O -1.834 1.774 2.377
O -2.709 2.499 0.336
C 2.496 -1.427 -0.545
C 2.641 -1.494 -2.074
H -2.003 0.835 -0.657
H 3.447 -2.175 -2.355
C 1.462 -2.520 -0.175
C 1.339 -2.115 -2.546
H -0.084 2.872 0.556
H 1.351 -2.472 -3.570
H 3.448 -1.593 -0.046

Harmonic vibrations (cm^-1): 16, 29, 35, 49, 66, 81, 95, 126, 150, 156, 189, 199, 231, 252, 275, 282, 305, 322, 336, 353, 364, 383, 431, 474, 498, 525, 534, 563, 570, 609, 662, 677, 725, 770, 797, 808, 828, 861, 874, 915, 923, 927, 939, 966, 976, 993, 999, 1008, 1048, 1056, 1082, 1088, 1096, 1112, 1122, 1127, 1158, 1169, 1189, 1190, 1218, 1224, 1225, 1235, 1242, 1270, 1285, 1290, 1306, 1312, 1320, 1324, 1336, 1341, 1358, 1369, 1389, 1392, 1407, 1418, 1420, 1443, 1455, 1478, 1483, 1495, 1496, 1502, 1513, 1522, 1531, 1786, 2989, 2991, 3046, 3047, 3056, 3063, 3071, 3075, 3084, 3091, 3119, 3122, 3130, 3138, 3139, 3139, 3145, 3146, 3157
Zero-point energy: 201.2 kcal/mol
Entropy at 298.15 K (vibrations below 60 cm^-1 counted as 60): 597.1 J/(mol K)
Rotational constants (GHz): 0.430, 0.228, 0.179